Computed conformers (isolated molecules, atoms numbered as in the SMILES, hydrogens last, ±0.4 kJ/mol)

C=CCNC(=O)NCc1ccccc1:

conformer,shape,relative energy (kJ/mol)
1,C1-C2-C3-N4 0°; C2-C3-N4-C5 82°; C3-N4-C5-O6 168°; N4-C5-N7-C8 -166°; C5-N7-C8-C9 87°,0.0
2,C1-C2-C3-N4 -120°; C2-C3-N4-C5 -81°; C3-N4-C5-O6 -11°; N4-C5-N7-C8 167°; C5-N7-C8-C9 -86°,0.2
3,C1-C2-C3-N4 -6°; C2-C3-N4-C5 87°; C3-N4-C5-O6 13°; N4-C5-N7-C8 -166°; C5-N7-C8-C9 86°,1.3
4,C1-C2-C3-N4 -121°; C2-C3-N4-C5 -165°; C3-N4-C5-O6 10°; N4-C5-N7-C8 -168°; C5-N7-C8-C9 85°,1.8
5,C1-C2-C3-N4 118°; C2-C3-N4-C5 79°; C3-N4-C5-O6 12°; N4-C5-N7-C8 -17°; C5-N7-C8-C9 77°,2.0

C=CCNC(=O)NP(C)C:

conformer,shape,relative energy (kJ/mol)
1,C1-C2-C3-N4 121°; C2-C3-N4-C5 83°; C3-N4-C5-O6 12°; N4-C5-N7-P8 4°; C5-N7-P8-C9 131°,0.0
2,C1-C2-C3-N4 120°; C2-C3-N4-C5 92°; C3-N4-C5-O6 11°; N4-C5-N7-P8 2°; C5-N7-P8-C9 135°,0.1
3,C1-C2-C3-N4 3°; C2-C3-N4-C5 -95°; C3-N4-C5-O6 -13°; N4-C5-N7-P8 -7°; C5-N7-P8-C9 132°,0.3
4,C1-C2-C3-N4 120°; C2-C3-N4-C5 161°; C3-N4-C5-O6 -10°; N4-C5-N7-P8 -179°; C5-N7-P8-C9 51°,4.9
5,C1-C2-C3-N4 2°; C2-C3-N4-C5 85°; C3-N4-C5-O6 161°; N4-C5-N7-P8 -178°; C5-N7-P8-C9 -53°,6.0

C=CCNC(=O)NS(C)(=O)=O:

conformer,shape,relative energy (kJ/mol)
1,C1-C2-C3-N4 121°; C2-C3-N4-C5 84°; C3-N4-C5-O6 8°; N4-C5-N7-S8 -18°; C5-N7-S8-C9 -68°; hydrogen bond N4-H···O11 2.03 Å,0.0
2,C1-C2-C3-N4 -3°; C2-C3-N4-C5 152°; C3-N4-C5-O6 -3°; N4-C5-N7-S8 29°; C5-N7-S8-C9 63°; hydrogen bond N4-H···O11 2.03 Å,0.7
3,C1-C2-C3-N4 120°; C2-C3-N4-C5 140°; C3-N4-C5-O6 -6°; N4-C5-N7-S8 21°; C5-N7-S8-C9 67°; hydrogen bond N4-H···O10 2.02 Å,1.1
4,C1-C2-C3-N4 121°; C2-C3-N4-C5 157°; C3-N4-C5-O6 -7°; N4-C5-N7-S8 20°; C5-N7-S8-C9 67°; hydrogen bond N4-H···O11 2.03 Å,1.2
5,C1-C2-C3-N4 -112°; C2-C3-N4-C5 88°; C3-N4-C5-O6 8°; N4-C5-N7-S8 36°; C5-N7-S8-C9 61°; hydrogen bond N4-H···O11 2.02 Å,3.2

C=CCNC(=O)Nc1ccccc1:

conformer,shape,relative energy (kJ/mol)
1,C1-C2-C3-N4 120°; C2-C3-N4-C5 79°; C3-N4-C5-O6 11°; N4-C5-N7-C8 6°; C5-N7-C8-C9 -51°,0.0
2,C1-C2-C3-N4 -4°; C2-C3-N4-C5 -87°; C3-N4-C5-O6 -157°; N4-C5-N7-C8 179°; C5-N7-C8-C9 9°,0.5
3,C1-C2-C3-N4 8°; C2-C3-N4-C5 -89°; C3-N4-C5-O6 -13°; N4-C5-N7-C8 174°; C5-N7-C8-C9 -166°,1.3
4,C1-C2-C3-N4 122°; C2-C3-N4-C5 165°; C3-N4-C5-O6 -9°; N4-C5-N7-C8 179°; C5-N7-C8-C9 12°,1.6
5,C1-C2-C3-N4 8°; C2-C3-N4-C5 -160°; C3-N4-C5-O6 10°; N4-C5-N7-C8 -177°; C5-N7-C8-C9 166°,3.7